Geometry of O=C(/C=C/OC(F)(F)F)CCO, C6H7F3O3 (computed, gas phase, Å, at the energy minimum)

19
C6H7F3O3
O -1.13 -0.84 -0.59
C -0.04 -0.76 -0.06
C 0.53 0.54 0.38
C -0.18 1.65 0.19
O 0.31 2.86 0.60
C -0.49 3.93 0.37
F -0.73 4.10 -0.92
F -1.66 3.80 0.98
F 0.13 4.99 0.84
C 0.83 -1.97 0.17
C 0.14 -3.26 -0.24
O -0.13 -3.30 -1.63
H 1.50 0.57 0.85
H -1.16 1.64 -0.27
H 1.11 -2.00 1.22
H 1.75 -1.84 -0.40
H -0.78 -3.38 0.33
H 0.79 -4.11 -0.03
H -0.78 -2.61 -1.79

Rotational constants (GHz): 3.059, 0.300, 0.291